Calculated bond strengths (gas phase, 298.15 K, from a machine-learned potential, ±0.6 kcal/mol)

**BrC1CCC(Br)C1**

bond: radicals formed; bond dissociation enthalpy (kcal/mol)
C-Br: [Br] + BrC1C[CH]CC1; 68.0
C-H: BrC1[CH]C(Br)CC1 + [H]; 91.5
C-H: Br[C]1CCC(Br)C1 + [H]; 95.6
C-H: BrC1[CH]CC(Br)C1 + [H]; 95.9

**NC(N(NB(O)O)c1cnns1)N(C(F)F)C1CCNC1**

C-N: N[CH]N(C(F)F)C1CCNC1 + OB(O)N[N]c1cnns1; 52.2
N-N: NC([N]c1cnns1)N(C(F)F)C1CCNC1 + [NH]B(O)O; 62.3
C-N: N[CH]N(NB(O)O)c1cnns1 + FC(F)[N]C1CCNC1; 75.2
C-N: NC([N]C(F)F)N(NB(O)O)c1cnns1 + [CH]1CCNC1; 81.5
C-N: [NH2] + OB(O)NN([CH]N(C(F)F)C1CCNC1)c1cnns1; 83.4
C-N: NC([N]NB(O)O)N(C(F)F)C1CCNC1 + [c]1cnns1; 84.0
C-H: NC(N(NB(O)O)c1cnns1)N(C(F)F)C1[CH]NCC1 + [H]; 87.3
C-N: NC([N]C1CCNC1)N(NB(O)O)c1cnns1 + F[CH]F; 87.6
C-H: N[C](N(NB(O)O)c1cnns1)N(C(F)F)C1CCNC1 + [H]; 89.6
C-H: NC(N(NB(O)O)c1cnns1)N(C(F)F)C1C[CH]NC1 + [H]; 90.5
N-H: NC(N(NB(O)O)c1cnns1)N(C(F)F)C1CC[N]C1 + [H]; 91.5
C-H: NC(N(NB(O)O)c1cnns1)N([C]1CCNC1)C(F)F + [H]; 91.8
N-H: NC(N([N]B(O)O)c1cnns1)N(C(F)F)C1CCNC1 + [H]; 94.0
C-H: NC(N(NB(O)O)c1cnns1)N(C(F)F)C1[CH]CNC1 + [H]; 99.0
C-H: NC(N(NB(O)O)c1cnns1)N([C](F)F)C1CCNC1 + [H]; 102.2
N-H: [NH]C(N(NB(O)O)c1cnns1)N(C(F)F)C1CCNC1 + [H]; 104.4
B-N: [NH]N(c1cnns1)C(N)N(C(F)F)C1CCNC1 + O[B]O; 105.7
C-H: NC(N(NB(O)O)c1[c]nns1)N(C(F)F)C1CCNC1 + [H]; 116.6
C-F: NC(N(NB(O)O)c1cnns1)N([CH]F)C1CCNC1 + [F]; 119.5
O-H: NC(N(NB([O])O)c1cnns1)N(C(F)F)C1CCNC1 + [H]; 120.1
B-O: NC(N(N[B]O)c1cnns1)N(C(F)F)C1CCNC1 + [OH]; 147.9